Calculated conformers (gas phase, atoms numbered as in the SMILES, hydrogens last, from a machine-learned potential, ±0.004 eV)

N#CC[C@@H](N)CC=O:

| conformer | shape | relative energy (eV) |
| --- | --- | --- |
| 1 | C2-C3-C4-N5 -61°; C3-C4-N5-H12 -60°; C3-C4-C6-C7 65°; C4-C6-C7-O8 3° | 0.000 |
| 2 | C2-C3-C4-N5 -65°; C3-C4-N5-H12 67°; C3-C4-C6-C7 173°; C4-C6-C7-O8 -3° | 0.007 |
| 3 | C2-C3-C4-N5 59°; C3-C4-N5-H12 -63°; C3-C4-C6-C7 -66°; C4-C6-C7-O8 1° | 0.018 |
| 4 | C2-C3-C4-N5 177°; C3-C4-N5-H12 73°; C3-C4-C6-C7 -64°; C4-C6-C7-O8 -2° | 0.034 |
| 5 | C2-C3-C4-N5 60°; C3-C4-N5-H12 -59°; C3-C4-C6-C7 68°; C4-C6-C7-O8 -1° | 0.040 |

16
N#CC[C@@H](N)CC=O conformer 1, 0.000 eV
N -0.534 0.224 -2.902
C -0.145 -0.378 -1.994
C 0.356 -1.053 -0.798
C 0.645 -0.034 0.323
N 1.660 0.951 -0.016
C -0.613 0.705 0.749
C -1.660 -0.156 1.394
O -1.531 -1.336 1.619
H -0.376 -1.787 -0.464
H 1.272 -1.582 -1.058
H 1.008 -0.609 1.174
H 2.541 0.503 -0.231
H 1.386 1.476 -0.839
H -1.072 1.224 -0.100
H -0.346 1.487 1.464
H -2.590 0.366 1.678

16
N#CC[C@@H](N)CC=O conformer 2, 0.007 eV
N 2.844 1.284 -0.423
C 1.707 1.483 -0.365
C 0.256 1.661 -0.283
C -0.464 0.309 -0.289
N -0.236 -0.332 -1.574
C -0.065 -0.527 0.923
C -0.868 -1.788 1.071
O -1.785 -2.098 0.347
H 0.029 2.219 0.625
H -0.072 2.243 -1.142
H -1.532 0.520 -0.223
H 0.739 -0.588 -1.678
H -0.786 -1.178 -1.632
H 0.994 -0.802 0.877
H -0.184 0.036 1.857
H -0.577 -2.442 1.910

16
N#CC[C@@H](N)CC=O conformer 3, 0.018 eV
N 1.538 2.897 1.380
C 0.760 2.215 0.864
C -0.170 1.305 0.200
C 0.574 0.048 -0.299
N 1.238 -0.716 0.742
C -0.362 -0.861 -1.084
C -1.472 -1.494 -0.294
O -1.672 -1.316 0.885
H -0.638 1.834 -0.631
H -0.949 1.019 0.905
H 1.350 0.384 -0.989
H 1.965 -0.164 1.177
H 0.574 -0.973 1.462
H 0.215 -1.678 -1.524
H -0.823 -0.329 -1.923
H -2.128 -2.169 -0.870

16
N#CC[C@@H](N)CC=O conformer 4, 0.034 eV
N -2.400 2.168 0.272
C -1.683 1.374 0.711
C -0.739 0.377 1.211
C 0.568 0.374 0.404
N 1.456 -0.603 1.017
C 0.323 0.184 -1.095
C -0.283 -1.132 -1.494
O -0.544 -2.032 -0.730
H -0.506 0.591 2.252
H -1.206 -0.605 1.165
H 1.029 1.354 0.532
H 1.131 -1.539 0.812
H 2.393 -0.515 0.650
H -0.322 0.974 -1.493
H 1.267 0.276 -1.641
H -0.485 -1.247 -2.573

N#CC[C@@H](N)CO:

| conformer | shape | relative energy (eV) |
| --- | --- | --- |
| 1 | C2-C3-C4-N5 60°; C3-C4-N5-H11 -50°; C3-C4-C6-O7 -61°; C4-C6-O7-H15 -45°; hydrogen bond O7-H···N5 2.26 Å | 0.000 |
| 2 | C2-C3-C4-N5 -56°; C3-C4-N5-H11 -70°; C3-C4-C6-O7 176°; C4-C6-O7-H15 44°; hydrogen bond O7-H···N5 2.25 Å | 0.027 |
| 3 | C2-C3-C4-N5 175°; C3-C4-N5-H11 -171°; C3-C4-C6-O7 -61°; C4-C6-O7-H15 -46°; hydrogen bond O7-H···N5 2.27 Å | 0.048 |
| 4 | C2-C3-C4-N5 -61°; C3-C4-N5-H11 -176°; C3-C4-C6-O7 59°; C4-C6-O7-H15 -174° | 0.065 |
| 5 | C2-C3-C4-N5 177°; C3-C4-N5-H11 170°; C3-C4-C6-O7 179°; C4-C6-O7-H15 179° | 0.079 |

15
N#CC[C@@H](N)CO conformer 1, 0.000 eV
N -0.907 3.021 1.133
C -0.398 1.982 1.131
C 0.215 0.658 1.054
C -0.449 -0.201 -0.022
N -0.305 0.458 -1.319
C 0.256 -1.547 -0.118
O 1.608 -1.391 -0.484
H 0.129 0.171 2.024
H 1.274 0.772 0.826
H -1.493 -0.370 0.263
H -0.599 1.425 -1.272
H -0.892 0.006 -2.008
H -0.278 -2.172 -0.842
H 0.236 -2.058 0.844
H 1.605 -0.754 -1.209

15
N#CC[C@@H](N)CO conformer 2, 0.027 eV
N -0.950 2.191 1.761
C -0.276 1.830 0.893
C 0.577 1.307 -0.174
C 0.436 -0.219 -0.310
N 0.710 -0.967 0.908
C -0.954 -0.613 -0.788
O -1.030 -2.002 -0.997
H 0.315 1.800 -1.110
H 1.609 1.566 0.061
H 1.152 -0.547 -1.064
H 1.691 -0.952 1.149
H 0.194 -0.583 1.692
H -1.181 -0.129 -1.737
H -1.696 -0.281 -0.051
H -0.597 -2.401 -0.234

15
N#CC[C@@H](N)CO conformer 3, 0.048 eV
N 2.132 -2.393 -0.660
C 1.352 -1.798 -0.049
C 0.344 -1.033 0.681
C -0.454 -0.127 -0.257
N -1.509 0.512 0.528
C 0.422 0.982 -0.825
O 0.940 1.799 0.202
H 0.836 -0.425 1.439
H -0.319 -1.737 1.186
H -0.835 -0.729 -1.088
H -2.150 1.003 -0.082
H -2.054 -0.171 1.037
H 1.268 0.560 -1.364
H -0.171 1.571 -1.534
H 0.199 1.984 0.789

15
N#CC[C@@H](N)CO conformer 4, 0.065 eV
N -0.178 -1.881 2.198
C 0.220 -0.885 1.765
C 0.705 0.347 1.143
C 0.514 0.302 -0.375
N 1.283 -0.805 -0.922
C -0.961 0.250 -0.741
O -1.586 1.405 -0.203
H 1.763 0.458 1.372
H 0.156 1.189 1.560
H 0.928 1.230 -0.771
H 1.229 -0.817 -1.931
H 0.918 -1.691 -0.590
H -1.403 -0.666 -0.334
H -1.054 0.224 -1.830
H -2.532 1.338 -0.340

N#CC[C@@H](N)Cc1ccc(C(F)(F)F)cc1:

| conformer | shape | relative energy (eV) |
| --- | --- | --- |
| 1 | C2-C3-C4-N5 -63°; C3-C4-N5-H20 -58°; C3-C4-C6-C7 55°; C4-C6-C7-C8 74°; C9-C10-C11-F12 30° | 0.000 |
| 2 | C2-C3-C4-N5 62°; C3-C4-N5-H20 179°; C3-C4-C6-C7 179°; C4-C6-C7-C8 100°; C9-C10-C11-F12 153° | 0.006 |
| 3 | C2-C3-C4-N5 179°; C3-C4-N5-H20 -60°; C3-C4-C6-C7 -61°; C4-C6-C7-C8 94°; C9-C10-C11-F12 158° | 0.017 |
| 4 | C2-C3-C4-N5 -63°; C3-C4-N5-H20 65°; C3-C4-C6-C7 177°; C4-C6-C7-C8 -79°; C9-C10-C11-F12 42° | 0.022 |
| 5 | C2-C3-C4-N5 61°; C3-C4-N5-H20 -180°; C3-C4-C6-C7 62°; C4-C6-C7-C8 71°; C9-C10-C11-F12 149° | 0.030 |

N#CC[C@@H](N)Cc1ccc([N+](=O)[O-])cc1:

| conformer | shape | relative energy (eV) |
| --- | --- | --- |
| 1 | C2-C3-C4-N5 -64°; C3-C4-N5-H19 61°; C3-C4-C6-C7 55°; C4-C6-C7-C8 -104°; C9-C10-N11-O12 -1° | 0.000 |
| 2 | C2-C3-C4-N5 62°; C3-C4-N5-H19 -61°; C3-C4-C6-C7 179°; C4-C6-C7-C8 99°; C9-C10-N11-O12 -179° | 0.008 |
| 3 | C2-C3-C4-N5 176°; C3-C4-N5-H19 -65°; C3-C4-C6-C7 177°; C4-C6-C7-C8 98°; C9-C10-N11-O12 180° | 0.013 |
| 4 | C2-C3-C4-N5 179°; C3-C4-N5-H19 -61°; C3-C4-C6-C7 -61°; C4-C6-C7-C8 94°; C9-C10-N11-O12 -178° | 0.019 |
| 5 | C2-C3-C4-N5 -63°; C3-C4-N5-H19 -176°; C3-C4-C6-C7 176°; C4-C6-C7-C8 98°; C9-C10-N11-O12 180° | 0.023 |